Calculated bonds broken and formed (gas phase, 298.15 K, bond dissociation enthalpies in kJ/mol, from a machine-learned potential, ±2 kJ/mol):

O=CCCC(=O)CCO + hydrogen chloride (Cl) → OCCl + CC(=O)CCC=O
Broken: C-C in O=CCCC(=O)CCO 349.5, Cl-H in hydrogen chloride (Cl) 431.1
Formed: C-Cl in OCCl 348.1, C-H in CC(=O)CCC=O 404.9
ΔH = 780.6 - 753.0 = 27.6 kJ/mol